Computed electron affinities of radicals (isolated molecules, 298.15 K, machine-learned potential, ±2 kJ/mol):

radical: anion | electron affinity (kJ/mol)
N#C[CH]OC(=N)CC1CO1: N#C[CH-]OC(=N)CC1CO1 | 151.7
N#C[CH]OC(=N)CBr: N#C[CH-]OC(=N)CBr | 188.1
N#C[CH]CC(=N)OCCCO: N#C[CH-]CC(=N)OCCCO | 192.5
N#C[CH]OC(=N)CC(=O)O: N#C[CH-]OC(=N)CC(=O)O | 215.9
N#C[CH]CC(=N)OCB(O)O: N#C[CH-]CC(=N)OCB(O)O | 216.7
N#CCCC(=N)OCCC[O]: N#CCCC(=N)OCCC[O-] | 233.4
N#Cc1ccc(COC(=N)CCC[O])cc1: N#Cc1ccc(COC(=N)CCC[O-])cc1 | 239.9
N#C[CH]C(=N)OCc1ccc(C(F)(F)F)cc1: N#C[CH-]C(=N)OCc1ccc(C(F)(F)F)cc1 | 269.7
N#CCOC(=N)[CH]C(=O)O: N#CCOC(=N)[CH-]C(=O)O | 293.0
N#CCCC(=N)OCB([O])O: N#CCCC(=N)OCB([O-])O | 348.9
N#CCOC(=N)CC([O])=O: N#CCOC(=N)CC(=O)[O-] | 412.8